**Acidities, calculated (isolated molecules, 298.15 K, ±0.5 kcal/mol)**

O=[N+]([O-])C1CCN(C(F)(F)F)C1:

ion formed: atom | deprotonation enthalpy (kcal/mol)
O=[N+]([O-])[C-]1CCN(C(F)(F)F)C1: C | 345.0

COc1c(C)ncc2c1C(N)C2:

COc1c(C)ncc2c1C([NH-])C2: N | 377.3

C#CCN(C)C(=O)CC(C)C:

[C-]#CCN(C)C(=O)CC(C)C: C | 368.7
C#CCN(C)C(=O)[CH-]C(C)C: C | 369.7

C=C(C)CS(C)(=O)=O:

C=C(C)[CH-]S(C)(=O)=O: C | 356.9
C=C(C)CS([CH2-])(=O)=O: C | 365.3